A relaxed molecule: computed positions (Å); atoms in the order of the SMILES, hydrogens last

# C=CO[C@@H](/C=C/CF)CC

Bonds of each atom but hydrogen, with their lengths:
C1: C2 1.332, H11 1.078, H12 1.079
C2: C1 1.332, O3 1.356, H13 1.081
O3: C2 1.356, C4 1.426
C4: O3 1.426, C5 1.500, C9 1.526, H14 1.095
C5: C4 1.500, C6 1.329, H15 1.084
C6: C5 1.329, C7 1.489, H16 1.082
C7: C6 1.489, F8 1.384, H17 1.092, H18 1.091
F8: C7 1.384
C9: C4 1.526, C10 1.522, H19 1.092, H20 1.090
C10: C9 1.522, H21 1.088, H22 1.088, H23 1.088

Angles: C1–C2–O3 129°, C2–O3–C4 118°, O3–C4–C5 113°, O3–C4–C9 107°, C5–C4–C9 112°, C4–C5–C6 125°, C5–C6–C7 124°, C6–C7–F8 112°, C4–C9–C10 114°

C4 [C@@H]: H14, C5, C9 clockwise seen from O3
C5=C6 E: C4 and C7 on opposite sides

Positions:
C1 1.777 1.891 -1.270
C2 2.104 0.636 -0.967
O3 1.524 -0.193 -0.064
C4 0.514 0.355 0.780
C5 -0.823 0.438 0.106
C6 -1.098 -0.052 -1.098
C7 -2.438 0.021 -1.743
F8 -3.361 0.651 -0.927
C9 0.466 -0.518 2.031
C10 0.124 -1.973 1.746
H11 2.371 2.407 -2.007
H12 0.943 2.413 -0.828
H13 2.927 0.131 -1.452
H14 0.825 1.362 1.076
H15 -1.608 0.920 0.678
H16 -0.323 -0.532 -1.681
H17 -2.820 -0.978 -1.962
H18 -2.390 0.582 -2.678
H19 -0.270 -0.082 2.709
H20 1.437 -0.449 2.522
H21 -0.860 -2.064 1.291
H22 0.853 -2.412 1.068
H23 0.125 -2.551 2.668